## Computed bonds broken and formed (gas phase, 298.15 K, bond dissociation enthalpies in kcal/mol, ±0.6 kcal/mol)

OCCC(O)CCc1ccccc1 + OO -> OCCO + OC(O)CCc1ccccc1
Broken: C-C in OCCC(O)CCc1ccccc1 88.7, O-O in OO 50.1
Formed: C-O in OCCO 95.7, C-O in OC(O)CCc1ccccc1 99.7
ΔH = 138.8 - 195.4 = -56.6 kcal/mol

COC(=O)c1cc(C2CC2)nc(OC)n1 + ClCl -> COc1nc(Cl)cc(C2CC2)n1 + COC(=O)Cl
Broken: C-C in COC(=O)c1cc(C2CC2)nc(OC)n1 99.3, Cl-Cl in ClCl 57.8
Formed: C-Cl in COc1nc(Cl)cc(C2CC2)n1 91.1, C-Cl in COC(=O)Cl 86.0
ΔH = 157.1 - 177.1 = -20.0 kcal/mol